Computed forces (eV/Å, ±0.009) and positions (Å), a distorted molecule. Atoms in the order of the SMILES, hydrogens last

**CC(=O)CC[C@H]([SiH3])CN**

Energy above the relaxed shape: 1.928 eV

| atom | Fx (eV/Å) | Fy (eV/Å) | Fz (eV/Å) | x (Å) | y (Å) | z (Å) |
| --- | --- | --- | --- | --- | --- | --- |
| C1 | -0.813 | 4.986 | 7.341 | -2.800 | 0.823 | 0.777 |
| C2 | 1.862 | -2.377 | -1.608 | -1.594 | 0.162 | 1.156 |
| O3 | -0.813 | 0.580 | -0.007 | -0.867 | 0.216 | 2.125 |
| C4 | 1.052 | -0.735 | -0.010 | -1.362 | -0.822 | 0.029 |
| C5 | -0.019 | -0.148 | -0.100 | 0.063 | -1.358 | -0.056 |
| C6 | 0.014 | 0.009 | -0.017 | 1.084 | -0.439 | -0.743 |
| Si7 | -0.001 | -0.001 | -0.030 | 2.754 | -1.298 | -0.810 |
| C8 | 0.022 | -0.009 | 0.004 | 1.235 | 0.938 | -0.094 |
| N9 | -0.042 | 0.006 | 0.008 | 0.092 | 1.801 | -0.415 |
| H10 | 0.187 | -1.859 | -2.819 | -2.944 | 1.629 | 1.928 |
| H11 | -1.817 | -1.668 | -0.495 | -3.710 | 0.370 | 0.927 |
| H12 | 0.294 | 1.239 | -2.305 | -2.757 | 1.632 | 0.153 |
| H13 | 0.043 | -0.012 | 0.000 | -1.675 | -0.367 | -0.910 |
| H14 | -0.008 | 0.011 | 0.003 | -2.053 | -1.651 | 0.221 |
| H15 | 0.056 | -0.032 | 0.002 | 0.040 | -2.308 | -0.595 |
| H16 | -0.012 | 0.004 | -0.010 | 0.403 | -1.579 | 0.960 |
| H17 | 0.005 | -0.003 | 0.007 | 0.773 | -0.286 | -1.786 |
| H18 | 0.003 | 0.010 | 0.003 | 2.615 | -2.640 | -1.415 |
| H19 | -0.006 | -0.006 | 0.007 | 3.710 | -0.506 | -1.615 |
| H20 | 0.005 | -0.002 | 0.012 | 3.298 | -1.447 | 0.555 |
| H21 | 0.005 | 0.007 | -0.002 | 1.264 | 0.816 | 0.989 |
| H22 | -0.018 | -0.010 | 0.001 | 2.187 | 1.393 | -0.397 |
| H23 | 0.008 | 0.018 | 0.012 | 0.135 | 2.649 | 0.136 |
| H24 | -0.003 | -0.007 | 0.002 | 0.147 | 2.087 | -1.385 |